# Geometry and vibrations of OCCc1ccc2c(c1)CCC2, C11H14O (calculated, gas phase, Å, at the energy minimum)

26
OCCc1ccc2c(c1)CCC2
O -3.0035 1.6090 -0.8433
C -2.3039 1.7282 -2.0683
C -1.4944 0.4777 -2.3969
C -0.4498 0.2083 -1.3486
C 0.7681 0.8950 -1.3714
C 1.7226 0.7068 -0.3767
C 1.4531 -0.1763 0.6609
C 0.2423 -0.8646 0.6970
C -0.7073 -0.6780 -0.3000
C 0.1977 -1.7837 1.8905
C 1.3106 -1.2220 2.7929
C 2.3201 -0.5776 1.8261
H -2.3578 1.4063 -0.1608
H -3.0627 1.8947 -2.8304
H -1.6417 2.5997 -2.0518
H -1.0225 0.6140 -3.3719
H -2.1764 -0.3700 -2.4699
H 0.9687 1.5847 -2.1819
H 2.6610 1.2443 -0.4163
H -1.6480 -1.2152 -0.2754
H -0.7752 -1.8033 2.3793
H 0.4274 -2.8063 1.5791
H 0.8896 -0.4465 3.4337
H 1.7597 -1.9779 3.4338
H 3.0663 -1.3071 1.5000
H 2.8559 0.2598 2.2705

Frequencies (harmonic, cm-1): 39, 68, 127, 159, 184, 234, 283, 330, 357, 408, 428, 446, 494, 561, 608, 635, 712, 743, 768, 833, 870, 875, 890, 911, 914, 928, 968, 978, 1022, 1056, 1065, 1093, 1116, 1151, 1160, 1193, 1200, 1220, 1225, 1245, 1266, 1297, 1307, 1332, 1346, 1356, 1362, 1386, 1426, 1464, 1484, 1487, 1489, 1509, 1516, 1531, 1626, 1662, 3010, 3029, 3031, 3043, 3054, 3094, 3095, 3096, 3106, 3116, 3165, 3166, 3184, 3808
Zero-point energy: 6.158 eV
Entropy at 298.15 K (vibrations below 60 cm^-1 counted as 60): 426.0 J/(mol K)
Rotational constants (GHz): 2.021, 0.555, 0.487